# Enthalpies of isomers of C3H5ClO2S (computed, gas phase, 298.15 K, ±0.17 kcal/mol)

| isomer | relative enthalpy (kcal/mol) |
| --- | --- |
| CS(=O)(=O)/C=C/Cl | 0.0 |
| CS(=O)(=O)/C=C\Cl | 3.3 |